Vibrations (calculated, isolated molecules, harmonic)

C1C[C@H]2CC[C@H]3OCOC[C@@H]3[C@@H]2O1, C10H16O3

Frequencies (harmonic, cm-1): 62, 79, 140, 163, 200, 230, 304, 340, 376, 391, 402, 435, 499, 517, 624, 648, 672, 754, 789, 839, 873, 893, 943, 953, 974, 978, 988, 1021, 1028, 1067, 1082, 1112, 1117, 1121, 1137, 1157, 1171, 1189, 1208, 1219, 1235, 1248, 1251, 1279, 1294, 1307, 1326, 1334, 1338, 1342, 1345, 1374, 1386, 1392, 1405, 1412, 1421, 1435, 1444, 1494, 1504, 1507, 1516, 1519, 1534, 2943, 2951, 2959, 3003, 3033, 3042, 3045, 3054, 3056, 3058, 3086, 3093, 3110, 3120, 3141, 3152
Zero-point energy: 161.8 kcal/mol
Entropy at 298.15 K (vibrations below 60 cm^-1 counted as 60): 425.7 J/(mol K)
Rotational constants (GHz): 1.484, 0.639, 0.478

C1OC[C@H]2CC[C@H]2O1, C6H10O2

Frequencies (harmonic, cm-1): 171, 180, 302, 370, 420, 458, 562, 667, 748, 761, 853, 886, 912, 946, 947, 998, 1035, 1055, 1098, 1135, 1150, 1161, 1210, 1218, 1256, 1263, 1278, 1291, 1306, 1344, 1360, 1374, 1402, 1439, 1475, 1498, 1500, 1520, 2951, 2989, 3037, 3071, 3077, 3084, 3103, 3137, 3149, 3150
Zero-point energy: 99.1 kcal/mol
Entropy at 298.15 K (vibrations below 60 cm^-1 counted as 60): 332.7 J/(mol K)
Rotational constants (GHz): 3.623, 2.201, 1.657

C1OC[C@H]2CC[C@@H]2O1, C6H10O2

Frequencies (harmonic, cm-1): 216, 232, 351, 377, 386, 463, 543, 576, 693, 784, 845, 899, 911, 961, 964, 1010, 1053, 1082, 1086, 1139, 1180, 1182, 1213, 1221, 1233, 1240, 1263, 1288, 1315, 1333, 1367, 1417, 1429, 1448, 1493, 1507, 1516, 1517, 2953, 2966, 3007, 3062, 3078, 3082, 3123, 3143, 3152, 3159
Zero-point energy: 99.3 kcal/mol
Entropy at 298.15 K (vibrations below 60 cm^-1 counted as 60): 329.6 J/(mol K)
Rotational constants (GHz): 3.914, 2.011, 1.444

C1OC[C@H]2CC[C@H]3CN[C@]32O1, C8H13NO2

Frequencies (harmonic, cm-1): 106, 163, 219, 269, 306, 355, 390, 416, 461, 529, 551, 594, 642, 686, 704, 803, 880, 899, 934, 943, 952, 993, 999, 1015, 1032, 1044, 1069, 1096, 1124, 1134, 1160, 1171, 1197, 1219, 1225, 1241, 1251, 1267, 1304, 1319, 1328, 1337, 1347, 1355, 1370, 1406, 1420, 1442, 1490, 1502, 1508, 1520, 1524, 2972, 3012, 3030, 3041, 3050, 3065, 3091, 3100, 3119, 3122, 3131, 3156, 3544
Zero-point energy: 132.4 kcal/mol
Entropy at 298.15 K (vibrations below 60 cm^-1 counted as 60): 376.0 J/(mol K)
Rotational constants (GHz): 2.004, 1.120, 0.882